# Bonds broken and formed (calculated, gas phase, 298.15 K, bond dissociation enthalpies in kcal/mol, ±0.5 kcal/mol)

CC(=O)CCC(S)Br + BrBr (bromine) -> Br (hydrogen bromide) + CC(=O)CC(Br)C(S)Br
Broken: H-C in CC(=O)CCC(S)Br 97.9, Br-Br in BrBr (bromine) 46.0
Formed: H-Br in Br (hydrogen bromide) 87.2, C-Br in CC(=O)CC(Br)C(S)Br 67.0
ΔH = 143.9 - 154.2 = -10.3 kcal/mol